Conformers, calculated (gas phase, atoms numbered as in the SMILES, hydrogens last, ±0.1 kcal/mol):

**CCC(C)(C)c1ccccc1F**

| conformer | shape | ΔE (kcal/mol) |
| --- | --- | --- |
| 1 | C1-C2-C3-C4 65°; C2-C3-C6-C7 121° | 0.00 |
| 2 | C1-C2-C3-C4 59°; C2-C3-C6-C7 115° | 1.14 |
| 3 | C1-C2-C3-C4 -60°; C2-C3-C6-C7 0° | 1.74 |
| 4 | C1-C2-C3-C4 178°; C2-C3-C6-C7 57° | 2.37 |

**CCC(C)(C)c1cnnc(NC(=O)Nc2ccc(F)c(Br)c2)c1**

| conformer | shape | ΔE (kcal/mol) |
| --- | --- | --- |
| 1 | C1-C2-C3-C4 63°; C2-C3-C6-C7 123°; N9-C10-N11-C12 0°; C10-N11-C12-O13 -180°; N11-C12-N14-C15 179°; hydrogen bond N14-H···N9 1.85 Å | 0.00 |
| 2 | C1-C2-C3-C4 58°; C2-C3-C6-C7 64°; N9-C10-N11-C12 -1°; C10-N11-C12-O13 -179°; N11-C12-N14-C15 180°; hydrogen bond N14-H···N9 1.84 Å | 0.23 |
| 3 | C1-C2-C3-C4 62°; C2-C3-C6-C7 109°; N9-C10-N11-C12 5°; C10-N11-C12-O13 176°; N11-C12-N14-C15 178°; hydrogen bond N14-H···N9 1.85 Å | 0.95 |
| 4 | C1-C2-C3-C4 61°; C2-C3-C6-C7 -1°; N9-C10-N11-C12 -2°; C10-N11-C12-O13 -179°; N11-C12-N14-C15 -179°; hydrogen bond N14-H···N9 1.85 Å | 1.53 |

**CCC(C)(C)c1ncc(N(C)[C@@](C)(C(C)C)N(C)CN(C)C)nn1**

| conformer | shape | ΔE (kcal/mol) |
| --- | --- | --- |
| 1 | C1-C2-C3-C4 -60°; C2-C3-C6-N7 -124°; C8-C9-N10-C11 -166°; C9-N10-C12-C13 162°; N10-C12-C14-C15 -153° | 0.00 |
| 2 | C1-C2-C3-C4 63°; C2-C3-C6-N7 121°; C8-C9-N10-C11 149°; C9-N10-C12-C13 33°; N10-C12-C14-C15 -47° | 2.30 |
| 3 | C1-C2-C3-C4 63°; C2-C3-C6-N7 132°; C8-C9-N10-C11 177°; C9-N10-C12-C13 -176°; N10-C12-C14-C15 -38° | 2.99 |
| 4 | C1-C2-C3-C4 63°; C2-C3-C6-N7 -57°; C8-C9-N10-C11 163°; C9-N10-C12-C13 -173°; N10-C12-C14-C15 79° | 3.30 |
| 5 | C1-C2-C3-C4 -65°; C2-C3-C6-N7 57°; C8-C9-N10-C11 -171°; C9-N10-C12-C13 140°; N10-C12-C14-C15 -57° | 4.22 |

**CCC(C)(C)c1nnco1**

| conformer | shape | ΔE (kcal/mol) |
| --- | --- | --- |
| 1 | C1-C2-C3-C4 61°; C2-C3-C6-N7 122° | 0.00 |
| 2 | C1-C2-C3-C4 175°; C2-C3-C6-N7 -16° | 0.64 |
| 3 | C1-C2-C3-C4 62°; C2-C3-C6-N7 113° | 1.05 |
| 4 | C1-C2-C3-C4 62°; C2-C3-C6-N7 1° | 1.23 |

**CC[C@@](C)(CC#N)c1cocc1S(N)(=O)=O**

| conformer | shape | ΔE (kcal/mol) |
| --- | --- | --- |
| 1 | C1-C2-C3-C4 62°; C2-C3-C5-C6 176°; C2-C3-C8-C9 110°; C11-C12-S13-N14 106°; C12-S13-N14-H29 156° | 0.00 |
| 2 | C1-C2-C3-C4 65°; C2-C3-C5-C6 -61°; C2-C3-C8-C9 131°; C11-C12-S13-N14 -105°; C12-S13-N14-H29 103° | 0.11 |
| 3 | C1-C2-C3-C4 66°; C2-C3-C5-C6 -61°; C2-C3-C8-C9 131°; C11-C12-S13-N14 12°; C12-S13-N14-H29 -125° | 0.40 |
| 4 | C1-C2-C3-C4 55°; C2-C3-C5-C6 58°; C2-C3-C8-C9 -18°; C11-C12-S13-N14 108°; C12-S13-N14-H29 132° | 1.06 |
| 5 | C1-C2-C3-C4 179°; C2-C3-C5-C6 -56°; C2-C3-C8-C9 -132°; C11-C12-S13-N14 -11°; C12-S13-N14-H29 -110° | 1.63 |

**CC[C@@](C)(CC#N)c1nncc(C(=O)O)n1**

| conformer | shape | ΔE (kcal/mol) |
| --- | --- | --- |
| 1 | C1-C2-C3-C4 -63°; C2-C3-C5-C6 47°; C2-C3-C8-N9 103°; C11-C12-C13-O14 -1°; C12-C13-O15-H28 0°; hydrogen bond O15-H···N16 2.10 Å | 0.00 |
| 2 | C1-C2-C3-C4 61°; C2-C3-C5-C6 -63°; C2-C3-C8-N9 -64°; C11-C12-C13-O14 0°; C12-C13-O15-H28 0°; hydrogen bond O15-H···N16 2.04 Å | 0.11 |
| 3 | C1-C2-C3-C4 -63°; C2-C3-C5-C6 57°; C2-C3-C8-N9 -176°; C11-C12-C13-O14 -2°; C12-C13-O15-H28 0°; hydrogen bond O15-H···N16 2.04 Å | 0.48 |
| 4 | C1-C2-C3-C4 64°; C2-C3-C5-C6 -61°; C2-C3-C8-N9 121°; C11-C12-C13-O14 0°; C12-C13-O15-H28 0°; hydrogen bond O15-H···N16 2.06 Å | 0.58 |
| 5 | C1-C2-C3-C4 62°; C2-C3-C5-C6 177°; C2-C3-C8-N9 -63°; C11-C12-C13-O14 0°; C12-C13-O15-H28 180° | 1.18 |